Length of the C-C bond by substituent (computed, gas phase)

{"substituent": "H", "molecule": "CC(=N)c1ccccc1", "length_of_the_c_c_bond_angstrom": 1.505}
{"substituent": "dihydroxyboryl", "molecule": "N=C(CB(O)O)c1ccccc1", "length_of_the_c_c_bond_angstrom": 1.505}
{"substituent": "ethyl", "molecule": "CCCC(=N)c1ccccc1", "length_of_the_c_c_bond_angstrom": 1.509}
{"substituent": "chloro", "molecule": "N=C(CCl)c1ccccc1", "length_of_the_c_c_bond_angstrom": 1.517}
{"substituent": "propynyl", "molecule": "CC#CCC(=N)c1ccccc1", "length_of_the_c_c_bond_angstrom": 1.523}
{"substituent": "methylthio", "molecule": "CSCC(=N)c1ccccc1", "length_of_the_c_c_bond_angstrom": 1.523}

{"substituent": "carboxy", "molecule": "O=NOCC(=O)OCC(=O)O", "length_of_the_c_c_bond_angstrom": 1.510}
{"substituent": "acetoxy", "molecule": "CC(=O)OCOC(=O)CON=O", "length_of_the_c_c_bond_angstrom": 1.513}
{"substituent": "ethynyl", "molecule": "C#CCOC(=O)CON=O", "length_of_the_c_c_bond_angstrom": 1.514}
{"substituent": "H", "molecule": "COC(=O)CON=O", "length_of_the_c_c_bond_angstrom": 1.514}
{"substituent": "carbamoyl", "molecule": "NC(=O)COC(=O)CON=O", "length_of_the_c_c_bond_angstrom": 1.515}
{"substituent": "ethyl", "molecule": "CCCOC(=O)CON=O", "length_of_the_c_c_bond_angstrom": 1.515}
{"substituent": "aminomethyl", "molecule": "NCCOC(=O)CON=O", "length_of_the_c_c_bond_angstrom": 1.515}
{"substituent": "methoxy", "molecule": "COCOC(=O)CON=O", "length_of_the_c_c_bond_angstrom": 1.515}